Vibrations, calculated (gas phase, harmonic)

CC(C)(C)CCCC[N+](=O)[O-], C8H17NO2

Vibrational wavenumbers, cm⁻¹: 22, 32, 51, 96, 115, 137, 229, 246, 266, 280, 293, 325, 336, 379, 411, 455, 490, 499, 630, 696, 755, 766, 848, 900, 924, 936, 951, 953, 960, 1008, 1039, 1043, 1088, 1108, 1116, 1182, 1223, 1254, 1278, 1293, 1311, 1331, 1359, 1371, 1383, 1402, 1404, 1413, 1422, 1431, 1481, 1484, 1487, 1488, 1494, 1494, 1507, 1515, 1516, 1526, 1612, 3002, 3022, 3025, 3029, 3034, 3042, 3049, 3078, 3096, 3097, 3099, 3100, 3104, 3105, 3109, 3112, 3169
Zero-point energy: 156.3 kcal/mol
Entropy at 298.15 K (vibrations below 60 cm^-1 counted as 60): 472.7 J/(mol K)
Rotational constants (GHz): 2.147, 0.444, 0.430

CO[C@@]1(Cl)NC[C@@H](Br)[C@@H]1C(=O)CC(F)(F)F, C8H10BrClF3NO2

Vibrational wavenumbers, cm⁻¹: 13, 31, 37, 56, 100, 112, 132, 141, 162, 178, 203, 246, 258, 320, 323, 339, 350, 368, 408, 483, 526, 540, 543, 548, 617, 646, 672, 681, 754, 829, 837, 905, 946, 954, 982, 1023, 1044, 1076, 1091, 1139, 1179, 1183, 1194, 1206, 1214, 1227, 1254, 1280, 1282, 1297, 1302, 1318, 1355, 1382, 1390, 1465, 1469, 1481, 1507, 1514, 1523, 1784, 3023, 3040, 3080, 3100, 3119, 3138, 3162, 3168, 3173, 3565
Zero-point energy: 117.2 kcal/mol
Entropy at 298.15 K (vibrations below 60 cm^-1 counted as 60): 548.6 J/(mol K)
Rotational constants (GHz): 0.408, 0.291, 0.214

CO[C@@]1(Cl)NC[C@H](Br)[C@H]1C(=O)CC(F)(F)F, C8H10BrClF3NO2

Vibrational wavenumbers, cm⁻¹: 18, 27, 39, 58, 84, 105, 118, 134, 143, 178, 215, 231, 268, 311, 330, 336, 371, 398, 424, 483, 520, 541, 551, 603, 613, 674, 728, 747, 812, 831, 865, 896, 926, 952, 963, 1008, 1019, 1050, 1081, 1113, 1137, 1168, 1185, 1191, 1194, 1221, 1227, 1242, 1265, 1280, 1304, 1313, 1345, 1362, 1383, 1453, 1472, 1474, 1496, 1496, 1524, 1784, 3056, 3059, 3095, 3122, 3141, 3153, 3163, 3165, 3173, 3536
Zero-point energy: 117.1 kcal/mol
Entropy at 298.15 K (vibrations below 60 cm^-1 counted as 60): 550.5 J/(mol K)
Rotational constants (GHz): 0.438, 0.269, 0.213